Bond lengths and angles of CC(C)[C@]12C[C@H](S(=O)(=O)CCCOC#N)[C@H](B(O)OCCO)[C@H]1C2 (calculated, gas phase, atoms numbered as in the SMILES, hydrogens last):

| bond | length (Å) |
| --- | --- |
| C1-C2 | 1.525 |
| C2-C3 | 1.526 |
| C2-C4 | 1.513 |
| C4-C5 | 1.517 |
| C5-C6 | 1.537 |
| C6-S7 | 1.776 |
| S7=O8 | 1.438 |
| S7=O9 | 1.439 |
| S7-C10 | 1.778 |
| C10-C11 | 1.520 |
| C11-C12 | 1.510 |
| C12-O13 | 1.464 |
| O13-C14 | 1.289 |
| C14#N15 | 1.161 |
| C6-C16 | 1.551 |
| C16-B17 | 1.592 |
| B17-O18 | 1.352 |
| B17-O19 | 1.377 |
| O19-C20 | 1.419 |
| C20-C21 | 1.508 |
| C21-O22 | 1.428 |
| C16-C23 | 1.521 |
| C23-C24 | 1.508 |
| C23-C4 | 1.505 |
| C24-C4 | 1.506 |

| angle | value (degrees) |
| --- | --- |
| C1-C2-C3 | 111.1 |
| C1-C2-C4 | 112.4 |
| C3-C2-C4 | 110.9 |
| C2-C4-C5 | 119.4 |
| C2-C4-C23 | 122.0 |
| C2-C4-C24 | 118.2 |
| C5-C4-C23 | 107.3 |
| C5-C4-C24 | 115.9 |
| C23-C4-C24 | 60.1 |
| C4-C5-C6 | 103.8 |
| C5-C6-S7 | 109.7 |
| C5-C6-C16 | 106.1 |
| S7-C6-C16 | 116.3 |
| C6-S7-O8 | 108.2 |